Conformers of CSc1cc(C)ccc1NC(C)=O (calculated, isolated molecules, atoms numbered as in the SMILES, hydrogens last, ±0.004 eV):

| conformer | shape | relative energy (eV) |
| --- | --- | --- |
| 1 | C1-S2-C3-C4 100°; C8-C9-N10-C11 -8°; C9-N10-C11-C12 -180° | 0.000 |
| 2 | C1-S2-C3-C4 -112°; C8-C9-N10-C11 52°; C9-N10-C11-C12 -9° | 0.140 |
| 3 | C1-S2-C3-C4 112°; C8-C9-N10-C11 -50°; C9-N10-C11-C12 9° | 0.140 |
| 4 | C1-S2-C3-C4 75°; C8-C9-N10-C11 -114°; C9-N10-C11-C12 -169° | 0.184 |